Distorted molecules: calculated positions (Å) and forces (meV/Å, ±9); atoms in the order of the SMILES, hydrogens last

CC#C[C@H](c1ccccc1)c1ccc(C)cc1:

Energy above the relaxed shape: 10572 meV

33
positions, forces
C -0.531 -3.617 -3.047 -12039 5248 159
C -0.768 -2.481 -1.967 -1537 6791 2832
C -1.036 -1.338 -1.280 2525 -15672 -11251
C -1.121 -0.345 -0.495 -2623 8680 6475
C -0.925 1.098 -1.102 1837 -1354 -1024
C -0.226 1.286 -2.383 -153 -2518 1230
C 0.180 2.471 -2.984 -3337 -503 -223
C -0.471 3.576 -2.367 582 -4819 2827
C -1.058 3.444 -1.129 -838 -592 3503
C -1.247 2.151 -0.336 -1498 4291 -432
C -0.259 -0.523 0.728 -5091 871 5116
C -0.930 -0.442 2.270 2590 -336 -4449
C -0.027 -0.596 3.362 -3190 675 -13402
C 1.222 -0.660 3.090 6945 -1484 -5774
C 2.174 -0.826 4.055 4195 1250 10566
C 1.879 -0.734 1.812 -5769 993 -1893
C 1.032 -0.622 0.621 5539 580 -1686
H -0.916 -3.232 -4.027 1543 -55 582
H 0.330 -3.864 -2.850 8721 -3504 892
H -1.419 -4.256 -2.819 1461 -580 147
H -2.166 -0.220 -0.068 684 -391 -483
H -0.074 0.262 -2.742 499 611 -780
H 0.354 2.581 -4.083 732 -498 1257
H -0.274 4.422 -2.790 441 5362 -2065
H -1.365 4.319 -0.510 165 -393 -1072
H -1.851 2.171 0.720 1839 -177 -2830
H -1.988 -0.144 2.233 508 -514 574
H -0.403 -0.564 4.156 -4947 480 12237
H 1.667 -0.284 5.155 1494 -1265 -2696
H 3.226 -0.344 4.097 -1867 -171 -1118
H 2.481 -1.786 4.575 -1069 225 -1336
H 2.874 -0.659 1.593 2530 -102 491
H 1.473 -0.384 -0.563 -869 -1132 3628

Bond to hydrogen, length, relaxed length, force on H away from its neighbour:
C1–H18 1.121 1.089 -1058
C1–H19 0.917 1.089 9322
C1–H20 1.118 1.089 -799
C4–H21 1.136 1.092 -854
C6–H22 1.096 1.080 -246
C7–H23 1.118 1.081 -1171
C8–H24 0.966 1.081 5689
C9–H25 1.115 1.081 -949
C10–H26 1.217 1.083 -3372
C12–H27 1.100 1.083 -647
C13–H28 0.879 1.083 13186
C15–H29 1.327 1.088 -3322
C15–H30 1.158 1.089 -1808
C15–H31 1.134 1.090 -1092
C16–H32 1.022 1.083 2351
C17–H33 1.286 1.083 -3849

CC(=O)O[C@H]1NC(=O)[C@@H]1C(C)=O:

Energy above the relaxed shape: 4493 meV

21
positions, forces
C 0.353 -1.987 -3.269 -1249 10405 -8068
C -0.294 -0.873 -2.424 -4130 -1900 -1440
O -1.493 -0.498 -2.652 4137 -385 1087
O 0.407 -0.670 -1.326 -1373 1302 1136
C -0.401 0.199 -0.321 560 3927 -10071
N -1.508 -0.344 0.182 -995 -1316 3632
C -1.124 -0.258 1.504 5265 1042 -7157
O -1.532 -0.475 2.525 -3299 -1285 6697
C 0.272 0.264 0.845 3871 1371 8739
C 0.674 1.638 1.536 -2623 276 -6607
C 1.102 1.632 2.884 4719 2501 2050
O 0.442 2.625 0.785 1051 -1500 2742
H 0.463 -2.772 -2.812 843 -8357 4812
H -0.223 -2.058 -4.345 1186 -125 3040
H 1.352 -1.575 -3.566 -552 -590 324
H -0.524 1.247 -0.930 220 -2572 1486
H -2.392 -0.577 -0.028 -3545 -651 -2292
H 1.112 -0.405 1.009 -163 -385 -197
H 1.136 2.830 3.155 273 -3222 -142
H 0.483 1.075 3.540 -695 -479 541
H 2.291 1.057 2.974 -3501 1945 -311

Bond to hydrogen, length, relaxed length, force on H away from its neighbour:
C1–H13 0.915 1.089 9675
C1–H14 1.223 1.084 -3227
C1–H15 1.121 1.087 -795
C5–H16 1.218 1.085 -2977
N6–H17 0.938 1.008 4016
C9–H18 1.086 1.087 81
C11–H19 1.229 1.084 -3165
C11–H20 1.060 1.092 992
C11–H21 1.324 1.091 -4010